Calculated positions (Å), a molecule relaxed and distorted. Atoms in the order of the SMILES, hydrogens last

# C[S@](=O)C[C@@H](CN)c1ccc([N+](=O)[O-])cc1

86.4 kJ/mol higher:
C1: at (3.656, -0.805, 0.752)
S2: at (2.815, 0.116, 2.044)
O3: at (2.463, -0.854, 3.117)
C4: at (1.311, 0.554, 1.132)
C5: at (0.543, -0.484, 0.304)
C6: at (-0.055, -1.649, 1.105)
N7: at (1.043, -2.471, 1.396)
C8: at (-0.548, 0.246, -0.447)
C9: at (-1.600, 0.864, 0.235)
C10: at (-2.608, 1.525, -0.453)
C11: at (-2.547, 1.564, -1.837)
N12: at (-3.607, 2.263, -2.574)
O13: at (-3.532, 2.279, -3.793)
O14: at (-4.497, 2.787, -1.921)
C15: at (-1.521, 0.966, -2.548)
C16: at (-0.524, 0.308, -1.841)
H17: at (3.743, -0.176, -0.133)
H18: at (3.097, -1.716, 0.545)
H19: at (4.645, -1.040, 1.137)
H20: at (0.671, 0.974, 1.911)
H21: at (1.624, 1.383, 0.492)
H22: at (1.216, -0.922, -0.437)
H23: at (-0.588, -1.247, 1.976)
H24: at (-0.800, -2.128, 0.469)
H25: at (0.503, -3.514, 1.694)
H26: at (1.485, -2.331, 2.254)
H27: at (-1.641, 0.827, 1.315)
H28: at (-3.427, 2.004, 0.060)
H29: at (-1.514, 1.020, -3.625)
H30: at (0.283, -0.170, -2.380)

Relaxed:
C1: at (3.656, -0.805, 0.752)
S2: at (2.815, 0.116, 2.044)
O3: at (2.463, -0.854, 3.117)
C4: at (1.311, 0.554, 1.132)
C5: at (0.543, -0.484, 0.304)
C6: at (-0.055, -1.649, 1.105)
N7: at (0.953, -2.645, 1.446)
C8: at (-0.548, 0.246, -0.447)
C9: at (-1.600, 0.864, 0.235)
C10: at (-2.608, 1.525, -0.453)
C11: at (-2.547, 1.564, -1.837)
N12: at (-3.607, 2.263, -2.574)
O13: at (-3.532, 2.279, -3.793)
O14: at (-4.497, 2.787, -1.921)
C15: at (-1.521, 0.966, -2.548)
C16: at (-0.524, 0.308, -1.841)
H17: at (3.743, -0.176, -0.133)
H18: at (3.097, -1.716, 0.545)
H19: at (4.645, -1.040, 1.137)
H20: at (0.671, 0.974, 1.911)
H21: at (1.624, 1.383, 0.492)
H22: at (1.216, -0.922, -0.437)
H23: at (-0.588, -1.247, 1.976)
H24: at (-0.800, -2.128, 0.469)
H25: at (0.503, -3.514, 1.694)
H26: at (1.485, -2.331, 2.254)
H27: at (-1.641, 0.827, 1.315)
H28: at (-3.427, 2.004, 0.060)
H29: at (-1.514, 1.020, -3.625)
H30: at (0.283, -0.170, -2.380)